Distorted molecules: computed positions (nm) and forces (kJ/mol/nm, ±9); atoms in the order of the SMILES, hydrogens last

C=CCCOC(=O)OCOC(F)(F)F

Energy above the relaxed shape: 119.6 kJ/mol

atom  x (nm)   y (nm)   z (nm)   Fx (kJ/mol/nm)  Fy (kJ/mol/nm)  Fz (kJ/mol/nm)
C1    0.3032   0.0912   0.0013   2105            -809            2950
C2    0.2259   0.1545   -0.0821  518             -2143           -3762
C3    0.1313   0.2585   -0.0564  1158            3068            1642
C4    -0.0076  0.2134   -0.0679  -3049           4265            -1494
O5    -0.0447  0.1152   0.0205   -133            1409            2133
C6    -0.0421  -0.0048  -0.0247  -18             -301            1000
O7    -0.0289  -0.0282  -0.1395  125             -2031           -1631
O8    -0.0551  -0.0860  0.0831   -414            -1432           -1326
C9    -0.0713  -0.2252  0.0441   1403            846             5
O10   -0.2005  -0.2585  0.0094   -718            -7              -1372
C11   -0.2918  -0.2753  0.1059   -1305           2326            -486
F12   -0.2494  -0.3485  0.2018   353             -2456           1115
F13   -0.4070  -0.3172  0.0498   1301            -311            483
F14   -0.3222  -0.1604  0.1687   -177            620             -462
H15   0.3154   0.1258   0.1084   -356            -360            -1185
H16   0.3697   0.0047   -0.0226  -809            898             -140
H17   0.2257   0.1084   -0.1863  -158            779             1109
H18   0.1479   0.3534   -0.1202  -348            -1514           688
H19   0.1522   0.2912   0.0493   -418            -30             -756
H20   -0.0775  0.3092   -0.0470  1360            -2089           -85
H21   -0.0324  0.1922   -0.1723  75              -537            282
H22   -0.0028  -0.2475  -0.0415  -955            207             674
H23   -0.0444  -0.2785  0.1319   460             -398            619

Nc1ccc(/C=C\C=C\C=O)cc1

Energy above the relaxed shape: 355.6 kJ/mol

atom  x (nm)   y (nm)   z (nm)   Fx (kJ/mol/nm)  Fy (kJ/mol/nm)  Fz (kJ/mol/nm)
N1    -0.2673  0.1067   0.3085   615             3227            8408
C2    -0.1996  0.0834   0.2025   -6022           -5106           -4613
C3    -0.0869  0.1337   0.1579   1935            2780            3958
C4    -0.0427  0.0949   0.0417   6985            1868            -5881
C5    -0.0986  0.0209   -0.0589  -1917           -2809           -977
C6    -0.0460  -0.0395  -0.1913  -3671           3761            2445
C7    0.0757   -0.0467  -0.2275  6286            -2309           -838
C8    0.1915   -0.0631  -0.1253  -348            522             -3261
C9    0.3192   -0.0807  -0.1723  -790            55              2715
C10   0.4265   -0.1005  -0.0700  -1122           547             -1331
O11   0.5425   -0.1129  -0.0971  1036            -237            -106
C12   -0.2274  -0.0246  -0.0259  -3175           -663            3027
C13   -0.2870  -0.0002  0.1113   7789            2123            -4509
H14   -0.3425  0.0568   0.3510   -374            -727            -1038
H15   -0.2090  0.1361   0.3937   -1003           -109            -1738
H16   -0.0295  0.2027   0.2269   -535            -800            -1078
H17   0.0635   0.1492   0.0035   -2540           -1478           1232
H18   -0.1110  -0.0235  -0.2739  -1169           -501            -263
H19   0.0978   -0.0743  -0.3379  -62             600             1954
H20   0.1635   -0.0545  -0.0211  288             -290            16
H21   0.3491   -0.0757  -0.2740  -50             -125            -746
H22   0.3914   -0.0968  0.0319   -221            -114            824
H23   -0.2939  -0.0871  -0.0943  1198            891             700
H24   -0.3770  -0.0374  0.1327   -3129           -1105           1101

COC[C@H]1C(=O)OC[C@@H]1C

Energy above the relaxed shape: 58.6 kJ/mol

atom  x (nm)   y (nm)   z (nm)   Fx (kJ/mol/nm)  Fy (kJ/mol/nm)  Fz (kJ/mol/nm)
C1    -0.2978  -0.1229  0.0537   1759            9539            1748
O2    -0.1675  -0.0864  0.0005   -317            -1185           -171
C3    -0.1280  0.0475   0.0193   -567            -173            203
C4    0.0078   0.0666   -0.0440  -33             -90             -26
C5    0.0541   0.2105   -0.0298  -10             8               17
O6    -0.0125  0.3098   -0.0345  -15             19              -5
O7    0.1877   0.2135   -0.0084  14              -10             -4
C8    0.2407   0.0800   -0.0117  16              4               16
C9    0.1230   -0.0129  0.0165   2               -24             -23
C10   0.1430   -0.1528  -0.0389  29              5               25
H11   -0.2956  -0.0905  0.1634   -224            -948            -1059
H12   -0.3709  -0.0475  0.0081   464             -1343           339
H13   -0.3189  -0.2148  0.0384   -1109           -5853           -1082
H14   -0.1229  0.0708   0.1265   10              24              15
H15   -0.2000  0.1163   -0.0263  11              15              13
H16   0.0002   0.0454   -0.1512  8               -5              8
H17   0.3200   0.0742   0.0623   -8              7               -11
H18   0.2825   0.0618   -0.1109  -3              -3              -5
H19   0.1078   -0.0176  0.1246   -6              -4              15
H20   0.1557   -0.1493  -0.1471  4               5               -12
H21   0.0568   -0.2152  -0.0169  -14             2               5
H22   0.2318   -0.1993  0.0042   -13             7               -8

C=C/C=C\C=C\CN

Energy above the relaxed shape: 89.9 kJ/mol

atom  x (nm)   y (nm)   z (nm)   Fx (kJ/mol/nm)  Fy (kJ/mol/nm)  Fz (kJ/mol/nm)
C1    -0.2050  -0.3185  0.1416   991             457             -169
C2    -0.1348  -0.2103  0.1058   1309            -452            -1606
C3    -0.0334  -0.2177  -0.0050  -1545           -2344           677
C4    0.0414   -0.1230  -0.0568  -1232           2354            2063
C5    0.0316   0.0120   -0.0057  3580            2283            -3118
C6    0.1083   0.1161   -0.0573  1143            -3026           -1133
C7    0.1207   0.2570   -0.0127  -4346           -363            -1691
N8    0.0874   0.3453   -0.1278  -290            -914            -573
H9    -0.2754  -0.3052  0.2186   -803            -312            768
H10   -0.1786  -0.4165  0.1049   -349            -4              -194
H11   -0.1471  -0.1162  0.1557   -280            259             53
H12   -0.0237  -0.3143  -0.0565  -214            63              588
H13   0.1093   -0.1428  -0.1306  1429            -391            -1777
H14   -0.0276  0.0413   0.0706   -2089           265             2409
H15   0.1796   0.0839   -0.1425  -1087           709             1212
H16   0.2144   0.2843   0.0156   2471            450             1142
H17   0.0426   0.2693   0.0631   531             183             588
H18   -0.0054  0.3238   -0.1709  1183            532             874
H19   0.0990   0.4414   -0.1014  -404            252             -113

O=[N+]([O-])N1CC[C@H](C2CC2)C1

Energy above the relaxed shape: 37.1 kJ/mol

atom  x (nm)   y (nm)   z (nm)   Fx (kJ/mol/nm)  Fy (kJ/mol/nm)  Fz (kJ/mol/nm)
O1    -0.1376  0.2143   0.2764   -213            799             216
N2    -0.1433  0.0919   0.2761   -2209           1762            2197
O3    -0.2159  0.0228   0.3466   -643            -190            598
N4    -0.0657  0.0314   0.1992   3982            -3606           -5215
C5    -0.0859  -0.1150  0.1652   -251            578             684
C6    0.0073   -0.1404  0.0477   5               387             240
C7    0.0007   -0.0096  -0.0317  -164            -73             302
C8    0.1116   0.0097   -0.1308  6               46              73
C9    0.0976   -0.0483  -0.2686  -22             -28             -14
C10   0.0903   0.1005   -0.2485  -16             17              -18
C11   -0.0028  0.0977   0.0777   -494            290             789
H12   -0.0649  -0.1754  0.2530   -26             23              -8
H13   -0.1909  -0.1288  0.1382   38              2               33
H14   -0.0225  -0.2270  -0.0110  -45             9               52
H15   0.1091   -0.1565  0.0837   3               0               -21
H16   -0.0948  -0.0070  -0.0852  4               -4              0
H17   0.2110   0.0088   -0.0880  12              -2              1
H18   0.1856   -0.0887  -0.3162  -10             6               19
H19   0.0057   -0.1004  -0.2913  15              16              0
H20   -0.0066  0.1474   -0.2577  7               0               -1
H21   0.1732   0.1605   -0.2826  8               1               0
H22   -0.0649  0.1834   0.0529   75              53              -58
H23   0.0972   0.1339   0.1018   -63             -84             134

Br/C=C\C=N/[C@H]1CO1

Energy above the relaxed shape: 52.4 kJ/mol

atom  x (nm)   y (nm)   z (nm)   Fx (kJ/mol/nm)  Fy (kJ/mol/nm)  Fz (kJ/mol/nm)
Br1   0.1703   0.0839   -0.3493  3               -1              -4
C2    0.0090   0.0893   -0.2524  -3              -6              9
C3    -0.0100  0.0354   -0.1316  1               -1              -2
C4    0.0928   -0.0381  -0.0581  12              -5              22
N5    0.0845   -0.0956  0.0558   -3              16              -20
C6    -0.0322  -0.0942  0.1353   2               -137            66
C7    -0.0480  0.0032   0.2425   -1896           -974            2837
O8    -0.1312  0.0090   0.1254   86              72              220
H9    -0.0686  0.1420   -0.3055  -4              1               3
H10   -0.1076  0.0473   -0.0870  -4              -1              -7
H11   0.1887   -0.0471  -0.1082  -4              3               7
H12   -0.0731  -0.1936  0.1491   -4              11              2
H13   -0.1093  -0.0298  0.3521   1901            1020            -3296
H14   0.0247   0.0831   0.2498   -87             -1              163